## Tautomers, computed (isolated molecules, 298.15 K, from a machine-learned potential, ±0.4 kcal/mol)

| tautomer A | tautomer B | ΔH (A to B) (kcal/mol) | ΔG (A to B) (kcal/mol) | B at equilibrium (%) |
| --- | --- | --- | --- | --- |
| CN(CF)C(=O)CCl | CN(CF)C(O)=CCl | 18.5 | 19.2 | <1 |
| CN(CF)C(=O)CF | CN(CF)C(O)=CF | 21.1 | 21.7 | <1 |
| CN(CF)C(=O)CN | CN(CF)C(O)C=N | 19.0 | 20.3 | <1 |
| CN(CF)C(=O)CN | CN(CF)C(O)=CN | 20.3 | 21.2 | <1 |
| CN(CF)C(=O)CS | CN(CF)C(O)C=S | 27.2 | 28.1 | <1 |
| CN(CF)C(=O)CS | CN(CF)C(O)=CS | 15.7 | 16.8 | <1 |
| CN(CF)C(=O)C[N+](=O)[O-] | CN(CF)C(=O)C=[N+]([O-])O | 4.3 | 5.7 | <1 |
| CN(CF)C(=O)C[N+](=O)[O-] | CN(CF)C(O)=C[N+](=O)[O-] | 5.1 | 6.8 | <1 |
| CN(CF)C(=O)C[N+](=O)[O-] | CN(CF)C(O)=C=[N+]([O-])O | 51.7 | 51.8 | <1 |
| CN(CF)C(=O)Cc1ccco1 | CN(CF)C(O)=Cc1ccco1 | 14.1 | 15.0 | <1 |